**Tautomeric equilibria (calculated, isolated molecules, 298.15 K, machine-learned potential, ±0.009 eV)**

| tautomer A | tautomer B | ΔH (A to B) (eV) | ΔG (A to B) (eV) | B at equilibrium (%) |
| --- | --- | --- | --- | --- |
| N=CC[SiH3] | NC=C[SiH3] | -0.013 | -0.018 | 67 |